Computed heats of reaction (gas phase, 298.15 K, ±0.03 to 0.06 eV):

reaction: type, heat of reaction (eV), ΔG (eV)
- N#CN1CC(N)(C#N)C1Cc1ncc(OC(=O)C2CCCCC2)o1 + O[N+](=O)[O-] = N#CN1CC(N)(C#N)C1Cc1nc([N+](=O)[O-])c(OC(=O)C2CCCCC2)o1 + O: nitration of the aromatic ring with nitric acid, -0.949, -0.881
- N#CN1CC(N)(C#N)C1Cc1ncc(OC(=O)C2CCCCC2)o1 + C = C#N + CC1(N)CN(C#N)C1Cc1ncc(OC(=O)C2CCCCC2)o1: exchange of groups with methane, 0.140, 0.151
- N#CN1CC(N)(C#N)C1Cc1ncc(OC(=O)C2CCCCC2)o1 + O = N#CN1CC(N)(C#N)C1Cc1ncc(O)o1 + O=C(O)C1CCCCC1: hydrolysis of the C(=O)-O bond, -0.175, -0.314
- N#CN1CCCNCC1 + ClCl = N#CN1CCNCC(Cl)C1 + Cl: chlorination of a saturated carbon, -1.277, -1.254
- N#CN1CCCNCC1 + O = NC(=O)N1CCCNCC1: addition of water to the C≡N bond, -1.261, -0.746
- N#CN1CCCNCC1 + ClCl = N#CN1CCNCCC1Cl + Cl: chlorination of a saturated carbon, -1.341, -1.324